**Geometry and vibrations of O=C(Nc1nc2ccccc2s1)[C@@H]1CCO[C@H]2CCCCCC[C@H]21, C19H24N2O2S (calculated, gas phase, Å, at the energy minimum)**

48
C19H24N2O2S
O 0.640 -1.492 -1.858
C 0.096 -0.486 -1.443
N -1.247 -0.460 -1.165
C -2.105 -1.538 -1.277
N -3.349 -1.411 -0.942
C -4.004 -2.615 -1.139
C -5.357 -2.844 -0.882
C -5.876 -4.103 -1.130
C -5.068 -5.133 -1.631
C -3.724 -4.920 -1.891
C -3.201 -3.652 -1.639
S -1.572 -3.091 -1.860
C 0.842 0.802 -1.181
C 1.623 1.207 -2.432
C 2.515 2.400 -2.140
O 3.358 2.171 -1.025
C 2.652 1.877 0.183
C 1.933 3.129 0.682
C 1.358 3.102 2.102
C 2.248 2.454 3.173
C 1.879 1.017 3.539
C 2.054 -0.062 2.470
C 1.140 0.063 1.240
C 1.824 0.605 -0.016
H -1.671 0.378 -0.804
H -5.971 -2.043 -0.498
H -6.922 -4.297 -0.937
H -5.498 -6.107 -1.816
H -3.100 -5.713 -2.277
H 0.125 1.587 -0.917
H 2.232 0.356 -2.738
H 0.944 1.448 -3.252
H 3.184 2.590 -2.978
H 1.910 3.300 -1.990
H 3.449 1.646 0.888
H 2.683 3.921 0.628
H 1.137 3.418 -0.007
H 0.380 2.620 2.113
H 1.172 4.141 2.377
H 3.299 2.508 2.873
H 2.174 3.044 4.088
H 2.471 0.725 4.409
H 0.834 1.007 3.865
H 1.856 -1.021 2.951
H 3.099 -0.104 2.151
H 0.760 -0.929 0.988
H 0.261 0.663 1.489
H 2.539 -0.155 -0.347

Harmonic vibrations (cm^-1): 13, 28, 40, 68, 79, 109, 117, 149, 166, 185, 204, 209, 215, 242, 257, 279, 294, 317, 323, 343, 380, 402, 405, 428, 440, 465, 490, 512, 526, 543, 549, 560, 572, 613, 628, 676, 691, 708, 718, 742, 756, 770, 789, 800, 820, 848, 869, 881, 887, 889, 909, 927, 943, 956, 992, 992, 1008, 1012, 1035, 1044, 1048, 1062, 1084, 1094, 1117, 1121, 1134, 1141, 1146, 1151, 1164, 1171, 1177, 1182, 1213, 1239, 1264, 1269, 1272, 1293, 1296, 1304, 1307, 1310, 1319, 1340, 1346, 1358, 1362, 1367, 1376, 1386, 1391, 1396, 1399, 1403, 1411, 1420, 1426, 1475, 1484, 1489, 1490, 1490, 1498, 1498, 1500, 1508, 1519, 1524, 1585, 1609, 1648, 1750, 3006, 3011, 3015, 3025, 3027, 3029, 3033, 3035, 3044, 3044, 3062, 3065, 3072, 3074, 3076, 3084, 3094, 3100, 3109, 3186, 3195, 3206, 3213, 3626
Zero-point energy: 256.7 kcal/mol
Entropy at 298.15 K (vibrations below 60 cm^-1 counted as 60): 615.0 J/(mol K)
Rotational constants (GHz): 0.483, 0.099, 0.091